Bond lengths and angles of O=C(COCC[C@H]1C[C@H]2CCCC[C@@H]2C[C@@H]1CO)c1cccnn1, computed (isolated molecules, atoms numbered as in the SMILES, hydrogens last)

{"bond": "O1=C2", "length_angstrom": 1.210}
{"bond": "C2-C3", "length_angstrom": 1.509}
{"bond": "C3-O4", "length_angstrom": 1.398}
{"bond": "O4-C5", "length_angstrom": 1.421}
{"bond": "C5-C6", "length_angstrom": 1.527}
{"bond": "C6-C7", "length_angstrom": 1.536}
{"bond": "C7-C8", "length_angstrom": 1.534}
{"bond": "C8-C9", "length_angstrom": 1.519}
{"bond": "C9-C10", "length_angstrom": 1.525}
{"bond": "C10-C11", "length_angstrom": 1.525}
{"bond": "C11-C12", "length_angstrom": 1.525}
{"bond": "C12-C13", "length_angstrom": 1.525}
{"bond": "C13-C14", "length_angstrom": 1.525}
{"bond": "C14-C15", "length_angstrom": 1.519}
{"bond": "C15-C16", "length_angstrom": 1.532}
{"bond": "C16-C17", "length_angstrom": 1.533}
{"bond": "C17-O18", "length_angstrom": 1.413}
{"bond": "C2-C19", "length_angstrom": 1.498}
{"bond": "C19:C20", "length_angstrom": 1.396}
{"bond": "C20:C21", "length_angstrom": 1.374}
{"bond": "C21:C22", "length_angstrom": 1.396}
{"bond": "C22:N23", "length_angstrom": 1.331}
{"bond": "N23:N24", "length_angstrom": 1.331}
{"bond": "C16-C7", "length_angstrom": 1.538}
{"bond": "N24:C19", "length_angstrom": 1.331}
{"bond": "C14-C9", "length_angstrom": 1.525}

{"angle": "O1-C2-C3", "value_degrees": 122.5}
{"angle": "O1-C2-C19", "value_degrees": 120.4}
{"angle": "C3-C2-C19", "value_degrees": 117.2}
{"angle": "C2-C3-O4", "value_degrees": 108.2}
{"angle": "C3-O4-C5", "value_degrees": 112.9}
{"angle": "O4-C5-C6", "value_degrees": 113.3}
{"angle": "C5-C6-C7", "value_degrees": 118.1}
{"angle": "C6-C7-C8", "value_degrees": 106.6}
{"angle": "C6-C7-C16", "value_degrees": 115.5}
{"angle": "C8-C7-C16", "value_degrees": 110.7}
{"angle": "C7-C8-C9", "value_degrees": 114.3}
{"angle": "C8-C9-C10", "value_degrees": 111.9}
{"angle": "C8-C9-C14", "value_degrees": 109.7}
{"angle": "C10-C9-C14", "value_degrees": 111.1}